Calculated conformers (isolated molecules, atoms numbered as in the SMILES, hydrogens last, ±0.4 kJ/mol):

C1CC[C@@H](NC[C@H]2CCC[C@@H]3CCC[C@@H]3C2)SC1

{"conformer": "1", "shape": "C3-C4-N5-C6 -163°; C4-N5-C6-C7 -167°; N5-C6-C7-C8 -64°; N5 on C4 axial", "energy_above_the_lowest_kj_per_mol": 0.00}
{"conformer": "2", "shape": "C3-C4-N5-C6 -161°; C4-N5-C6-C7 -161°; N5-C6-C7-C8 -63°; N5 on C4 axial", "energy_above_the_lowest_kj_per_mol": 1.01}
{"conformer": "3", "shape": "C3-C4-N5-C6 -161°; C4-N5-C6-C7 -178°; N5-C6-C7-C8 165°; N5 on C4 equatorial", "energy_above_the_lowest_kj_per_mol": 4.87}
{"conformer": "4", "shape": "C3-C4-N5-C6 -73°; C4-N5-C6-C7 -178°; N5-C6-C7-C8 59°; N5 on C4 equatorial", "energy_above_the_lowest_kj_per_mol": 7.17}
{"conformer": "5", "shape": "C3-C4-N5-C6 -72°; C4-N5-C6-C7 -179°; N5-C6-C7-C8 -60°; N5 on C4 axial", "energy_above_the_lowest_kj_per_mol": 10.17}

CC#C[P@@H]CCc1ccccc1

{"conformer": "1", "shape": "C3-P4-C5-C6 47°; P4-C5-C6-C7 64°; C5-C6-C7-C8 -102°", "energy_above_the_lowest_kj_per_mol": 0.00}
{"conformer": "2", "shape": "C3-P4-C5-C6 46°; P4-C5-C6-C7 63°; C5-C6-C7-C8 74°", "energy_above_the_lowest_kj_per_mol": 0.10}
{"conformer": "3", "shape": "C3-P4-C5-C6 52°; P4-C5-C6-C7 -178°; C5-C6-C7-C8 -88°", "energy_above_the_lowest_kj_per_mol": 2.14}
{"conformer": "4", "shape": "C3-P4-C5-C6 50°; P4-C5-C6-C7 179°; C5-C6-C7-C8 -93°", "energy_above_the_lowest_kj_per_mol": 2.25}
{"conformer": "5", "shape": "C3-P4-C5-C6 -73°; P4-C5-C6-C7 -178°; C5-C6-C7-C8 -90°", "energy_above_the_lowest_kj_per_mol": 4.53}